Relaxed molecules: computed positions (Å); atoms in the order of the SMILES, hydrogens last

Positions:
C1 0.150 -2.994 1.831
P2 0.549 -1.260 1.392
C3 -0.428 -0.395 2.688
C4 -0.541 -1.082 -0.125
C5 -1.999 -1.219 0.248
O6 -2.599 -2.205 0.574
O7 -2.600 -0.003 0.211
C8 -1.673 1.002 -0.231
C9 -0.547 0.238 -0.922
C10 0.746 1.030 -1.192
C11 1.315 1.745 0.035
C12 0.424 2.091 -2.250
C13 1.796 0.076 -1.759
H14 0.650 -3.220 2.772
H15 0.554 -3.660 1.069
H16 -0.919 -3.170 1.926
H17 -1.474 -0.703 2.711
H18 0.026 -0.636 3.649
H19 -0.370 0.685 2.558
H20 -0.257 -1.928 -0.750
H21 -1.330 1.557 0.641
H22 -2.214 1.672 -0.892
H23 -0.928 -0.039 -1.912
H24 1.587 1.049 0.825
H25 0.620 2.483 0.436
H26 2.221 2.280 -0.257
H27 1.326 2.647 -2.510
H28 0.036 1.632 -3.161
H29 -0.314 2.807 -1.888
H30 2.684 0.631 -2.063
H31 1.411 -0.449 -2.635
H32 2.100 -0.662 -1.017

Bonds of each atom but hydrogen, with their lengths:
C1: P2 1.833, H14 1.089, H15 1.090, H16 1.088
P2: C1 1.833, C3 1.839, C4 1.876
C3: P2 1.839, H17 1.091, H18 1.090, H19 1.089
C4: P2 1.876, C5 1.511, C9 1.542, H20 1.089
C5: C4 1.511, O6 1.199, O7 1.357
O6: C5 1.199
O7: C5 1.357, C8 1.437
C8: O7 1.437, C9 1.526, H21 1.089, H22 1.086
C9: C4 1.542, C8 1.526, C10 1.540, H23 1.096
C10: C9 1.540, C11 1.530, C12 1.533, C13 1.528
C11: C10 1.530, H24 1.087, H25 1.090, H26 1.092
C12: C10 1.533, H27 1.091, H28 1.091, H29 1.090
C13: C10 1.528, H30 1.090, H31 1.091, H32 1.090

Double bond: C5=O6

SMILES: CP(C)[C@H]1C(=O)OC[C@H]1C(C)(C)C

---

Positions:
C1 1.044 0.317 2.464
N2 1.164 0.386 1.011
N3 0.368 -0.365 0.430
C4 0.454 -0.292 -1.029
B5 -0.993 -0.071 -1.632
O6 -2.110 -0.255 -0.877
O7 -1.111 0.285 -2.936
H8 2.011 0.018 2.865
H9 0.830 1.319 2.831
H10 0.268 -0.383 2.773
H11 1.181 0.457 -1.347
H12 0.801 -1.271 -1.372
H13 -1.876 -0.510 0.021
H14 -2.030 0.365 -3.203

Bonds of each atom but hydrogen, with their lengths:
C1: N2 1.460, H8 1.089, H9 1.088, H10 1.090
N2: C1 1.460, N3 1.239
N3: N2 1.239, C4 1.463
C4: N3 1.463, B5 1.583, H11 1.091, H12 1.094
B5: C4 1.583, O6 1.361, O7 1.357
O6: B5 1.361, H13 0.962
O7: B5 1.357, H14 0.960

Double bond: N2=N3

SMILES: C/N=N/CB(O)O